## Enthalpies of isomers (calculated, isolated molecules, 298.15 K, ±1.2 kJ/mol)

### C8H13N3O4S

isomer: enthalpy above the lowest of these (kJ/mol)
- O=C(O)N1CS[C@H]2[C@@H]([N+](=O)[O-])CCCN[C@H]21: 14.3
- O=C(O)N1CS[C@H]2[C@H]1NCCC[C@H]2[N+](=O)[O-]: 11.7
- O=C(O)N1CS[C@@H]2[C@@H]([N+](=O)[O-])CCCN[C@H]21: 10.4
- O=C(O)N1CS[C@H]2[C@@H]1NCCC[C@@H]2[N+](=O)[O-]: 0.0

### C6H6BrNO4

- CC(=O)O[C@H]1C(=O)NC(=O)[C@H]1Br: 3.9
- CC(=O)O[C@H]1C(=O)NC(=O)[C@@H]1Br: 0.0

### C12H20F2N6O3S

- C[C@]1(NC(=O)Nc2nc[nH]c2S(C)(=O)=O)CNC[C@@H](NC(F)F)C1: 4.7
- C[C@]1(NC(=O)Nc2nc[nH]c2S(C)(=O)=O)CNC[C@H](NC(F)F)C1: 0.0

### C14H16FN3OS

- C#C[C@H]1[C@H]2CCCS[C@@H](C(=O)c3ncc[nH]3)[C@H]2N[C@@H]1F: 11.3
- C#C[C@H]1[C@H]2CCCS[C@H](C(=O)c3ncc[nH]3)[C@@H]2N[C@@H]1F: 10.0
- C#C[C@H]1[C@H]2CCCS[C@H](C(=O)c3ncc[nH]3)[C@@H]2N[C@H]1F: 6.0
- C#C[C@H]1[C@H]2CCCS[C@H](C(=O)c3ncc[nH]3)[C@H]2N[C@@H]1F: 0.0